**Geometry and vibrations (computed, gas phase, Å, at the energy minimum)**

C[C@H]([C@@H]1CSc2ccsc21)[C@@]12CCCC[C@H]1CCCC2, C18H26S2

46
C[C@H]([C@@H]1CSc2ccsc21)[C@@]12CCCC[C@H]1CCCC2
C -2.30 -1.60 0.00
H 0.25 2.42 1.57
C -1.92 -0.97 -2.27
C 1.34 1.05 2.84
H -0.47 -1.91 -0.99
C -0.47 0.23 -0.59
S -2.43 -1.77 1.70
C -4.29 -2.81 0.27
H 1.92 2.87 1.83
H 2.79 -0.90 -0.59
C -3.90 -2.64 1.57
H -1.05 2.23 0.03
C -3.36 -2.21 -0.62
H -1.62 0.98 1.13
H 2.73 0.98 0.59
C 2.08 0.19 -2.29
H 3.67 1.43 -1.56
C 1.83 -0.67 -1.06
H 0.99 1.54 3.75
H 0.63 -0.91 3.40
H 0.36 -1.79 1.10
C -1.20 -1.11 -0.91
H 1.98 -1.24 1.42
C 1.71 1.32 0.38
H -1.23 -1.11 -3.10
H 2.78 -0.33 -2.95
H -2.38 0.02 -2.34
C 0.52 -0.21 2.57
H 2.71 2.19 -2.82
S -3.25 -2.21 -2.37
H -4.42 -2.96 2.46
H 2.38 0.77 3.01
C -1.42 1.21 0.09
C 2.65 1.56 -1.93
H -0.28 0.67 -1.57
H -2.39 1.19 -0.42
H 0.85 2.53 -1.21
H 1.16 0.32 -2.87
H -5.19 -3.32 -0.04
H 1.41 -1.63 -1.35
C 1.26 2.01 1.66
C 1.84 2.24 -0.83
C 0.96 -0.89 1.27
H -0.54 0.06 2.54
C 0.95 0.01 0.02
H 2.33 3.17 -0.53

Vibrational wavenumbers, cm⁻¹: 38, 62, 68, 116, 141, 154, 158, 177, 198, 222, 231, 271, 288, 298, 314, 332, 353, 375, 389, 405, 417, 441, 457, 462, 481, 487, 527, 530, 587, 605, 612, 666, 682, 706, 723, 760, 796, 812, 825, 840, 857, 874, 886, 890, 901, 910, 916, 934, 943, 972, 995, 996, 1004, 1019, 1042, 1062, 1077, 1098, 1100, 1108, 1116, 1122, 1139, 1158, 1169, 1172, 1184, 1190, 1204, 1211, 1213, 1260, 1272, 1277, 1294, 1299, 1314, 1320, 1335, 1341, 1358, 1362, 1372, 1376, 1380, 1385, 1386, 1391, 1395, 1398, 1402, 1415, 1421, 1463, 1476, 1486, 1489, 1492, 1493, 1499, 1501, 1503, 1513, 1516, 1524, 1541, 2948, 3004, 3013, 3017, 3021, 3026, 3029, 3035, 3038, 3042, 3045, 3048, 3054, 3056, 3066, 3069, 3070, 3072, 3081, 3097, 3103, 3119, 3124, 3151, 3225, 3251
Zero-point energy: 255.2 kcal/mol
Entropy at 298.15 K (vibrations below 60 cm^-1 counted as 60): 559.6 J/(mol K)
Rotational constants (GHz): 0.491, 0.222, 0.172

C[C@H]([C@@H]1CSc2ccsc21)[C@@]12CCCC[C@@H]1CCCC2, C18H26S2

46
C[C@H]([C@@H]1CSc2ccsc21)[C@@]12CCCC[C@@H]1CCCC2
H 1.72 -0.57 -0.71
H 1.16 2.79 1.46
H 3.73 0.49 0.07
H 0.67 3.49 -0.07
S 0.68 -0.25 -3.09
C -2.54 -1.85 -1.20
C 1.01 2.56 0.40
H 0.59 -2.66 -0.20
C 1.74 -0.27 0.34
H -3.35 -1.37 -1.75
C -0.70 -1.00 0.36
H 2.22 1.94 -1.27
H 2.98 1.04 1.54
H -0.94 -3.15 0.51
H 0.06 -3.45 -4.65
H -1.77 0.14 -1.13
C 0.09 -2.57 -4.03
C 2.79 0.84 0.49
H 0.52 -0.79 2.74
C -1.35 -0.86 -1.04
C 0.32 0.12 0.79
H -0.86 0.84 4.02
H -0.64 2.85 2.64
C 2.34 2.12 -0.19
C -0.08 1.50 0.22
H 3.09 2.90 -0.08
H -2.22 1.32 0.53
H -1.64 2.97 0.38
H -0.20 1.40 -0.86
C -1.37 2.09 2.33
H -1.55 -0.89 1.03
H 1.61 -1.36 -5.05
H -1.80 0.03 2.79
C 0.90 -1.49 -4.25
C -0.98 0.74 2.94
H -2.34 2.41 2.71
H 2.07 -1.14 0.90
C -0.14 -2.41 0.56
C -1.41 2.00 0.81
C 0.31 0.20 2.33
S -2.01 -3.31 -2.17
H 0.33 -2.51 1.54
C -0.73 -2.35 -2.88
H 1.13 0.84 2.65
C -0.51 -1.16 -2.25
H -2.92 -2.19 -0.24

Vibrational wavenumbers, cm⁻¹: 31, 64, 78, 105, 138, 146, 176, 179, 188, 231, 247, 254, 279, 284, 324, 340, 350, 359, 378, 396, 434, 440, 452, 462, 485, 503, 525, 560, 596, 608, 629, 661, 691, 699, 718, 787, 798, 810, 814, 843, 849, 866, 885, 886, 894, 901, 914, 930, 948, 963, 993, 1002, 1007, 1016, 1033, 1052, 1066, 1076, 1100, 1104, 1109, 1115, 1132, 1155, 1159, 1166, 1186, 1199, 1206, 1211, 1220, 1251, 1257, 1290, 1298, 1301, 1308, 1313, 1332, 1340, 1357, 1362, 1371, 1375, 1378, 1384, 1390, 1391, 1395, 1400, 1403, 1410, 1424, 1466, 1480, 1484, 1489, 1492, 1496, 1500, 1502, 1507, 1509, 1514, 1517, 1548, 3004, 3018, 3022, 3024, 3025, 3027, 3035, 3037, 3041, 3045, 3051, 3061, 3062, 3066, 3068, 3070, 3076, 3078, 3087, 3090, 3100, 3121, 3122, 3124, 3225, 3251
Zero-point energy: 255.3 kcal/mol
Entropy at 298.15 K (vibrations below 60 cm^-1 counted as 60): 558.3 J/(mol K)
Rotational constants (GHz): 0.478, 0.236, 0.191

C[C@H](C1Cc2ccccc2C1)[C@@H](O)c1cnc2c(n1)CCNCC2, C20H25N3O

49
C[C@H](C1Cc2ccccc2C1)[C@@H](O)c1cnc2c(n1)CCNCC2
C -5.33 -0.11 -1.77
H -3.84 3.70 -1.22
C -2.95 1.82 -1.06
N -1.92 -0.32 -0.85
H 2.68 -3.27 2.00
C 5.45 -0.20 0.94
H -6.83 1.12 -2.33
C 0.97 -0.80 0.40
H 3.99 -1.52 4.28
H 0.25 2.14 -1.51
C -0.69 1.65 -1.31
H -6.08 -0.89 -1.68
C -0.75 0.28 -1.08
H 3.89 -2.18 -0.76
C 1.36 0.53 1.03
H 6.08 -0.19 4.27
H -4.67 2.64 -0.07
C 3.42 -1.36 -0.21
C 4.40 -1.16 3.35
H -4.70 2.16 -3.07
H 0.13 -1.22 0.96
H 0.51 1.20 1.09
C -3.03 0.43 -0.84
H -0.78 -2.02 -1.41
H 1.25 -0.16 -1.65
C 2.10 -1.85 0.44
H -4.81 0.09 0.29
H 1.73 -2.73 -0.07
H 7.01 0.65 2.15
C -4.33 -0.27 -0.62
C -5.22 2.31 -2.11
H 1.76 0.39 2.03
H 3.26 -0.55 -0.93
H 5.86 0.17 0.01
H -4.10 -1.33 -0.48
C 2.49 -2.20 1.90
H -4.80 -0.27 -2.72
C 6.10 0.07 2.14
C -4.18 2.68 -1.05
O 0.14 -1.86 -1.64
H 1.70 -1.95 2.61
C 4.28 -0.94 0.95
N -6.02 1.17 -1.73
H -5.89 3.16 -2.23
N -1.79 2.41 -1.30
C 3.76 -1.42 2.15
C 0.46 -0.62 -1.04
H 2.14 1.04 0.44
C 5.57 -0.41 3.34

Vibrational wavenumbers, cm⁻¹: 17, 23, 34, 46, 73, 94, 113, 125, 151, 188, 208, 225, 236, 252, 272, 286, 309, 327, 338, 362, 371, 403, 422, 434, 447, 476, 485, 496, 501, 535, 552, 557, 573, 598, 615, 683, 712, 716, 726, 748, 769, 775, 812, 823, 830, 852, 862, 877, 896, 905, 934, 936, 940, 942, 960, 975, 996, 996, 1023, 1037, 1043, 1058, 1069, 1086, 1092, 1098, 1114, 1123, 1144, 1162, 1170, 1174, 1182, 1190, 1195, 1218, 1221, 1224, 1241, 1242, 1244, 1269, 1270, 1281, 1303, 1306, 1321, 1331, 1342, 1347, 1357, 1362, 1365, 1378, 1379, 1389, 1421, 1423, 1434, 1454, 1468, 1480, 1481, 1492, 1493, 1494, 1494, 1502, 1506, 1508, 1512, 1520, 1589, 1620, 1633, 1655, 2950, 2952, 3003, 3030, 3035, 3036, 3042, 3043, 3052, 3068, 3077, 3085, 3086, 3107, 3111, 3112, 3115, 3123, 3171, 3175, 3175, 3188, 3202, 3542, 3741
Zero-point energy: 265.3 kcal/mol
Entropy at 298.15 K (vibrations below 60 cm^-1 counted as 60): 615.0 J/(mol K)
Rotational constants (GHz): 0.742, 0.091, 0.088

C[C@H]([C@H]1OCC[C@@H]2CCCC[C@@H]2O1)N1CC[C@@H]2OCC[C@H]21, C17H29NO3

50
C[C@H]([C@H]1OCC[C@@H]2CCCC[C@@H]2O1)N1CC[C@@H]2OCC[C@H]21
H -0.96 3.64 0.96
C 0.86 -1.79 0.33
H -2.70 -0.97 -3.56
C -0.64 0.95 0.81
H 0.17 -3.25 3.20
H 1.72 -0.04 3.75
H 1.00 2.22 2.74
C 2.06 -2.82 2.29
H -2.51 1.81 0.31
C 0.34 1.37 2.95
H 0.91 -3.87 0.82
O -0.81 1.43 2.12
H 2.52 -3.74 2.67
H 2.14 0.49 -3.71
H 1.57 -0.96 0.22
C -1.50 1.83 -0.10
H -2.83 -0.25 -0.87
C 1.11 0.07 2.85
H 0.45 -1.98 -0.66
C 1.59 -3.02 0.86
C -1.97 -0.62 -2.84
H 0.23 2.77 -3.12
H -0.96 -2.26 1.31
C -0.28 -1.40 1.26
O -1.10 -0.37 0.71
C 0.20 -1.15 2.70
C 1.17 0.95 -3.92
H -1.48 -1.47 -2.38
H -3.50 0.78 -2.14
H 2.83 -2.05 2.33
H -1.43 1.11 -3.98
C -0.98 3.26 -0.06
C 0.68 1.85 -2.75
H -1.61 3.90 -0.67
C -2.59 0.31 -1.76
H 0.41 1.02 0.52
H 1.82 0.11 2.02
H -0.05 1.50 3.96
N -1.59 1.38 -1.49
C -0.38 0.95 -2.15
H -0.69 -0.98 3.32
C 0.89 -2.43 3.19
H 0.04 3.31 -0.46
H 0.14 0.14 -1.60
H 1.23 -2.29 4.22
H 1.50 2.12 -2.08
C -0.93 0.33 -3.40
O 0.22 -0.13 -4.09
H 2.44 -3.26 0.20
H 1.25 1.51 -4.85

Vibrational wavenumbers, cm⁻¹: 29, 39, 46, 79, 106, 114, 135, 153, 176, 184, 214, 222, 231, 261, 276, 298, 312, 334, 345, 384, 394, 414, 442, 468, 485, 517, 543, 568, 590, 590, 618, 642, 674, 684, 793, 812, 820, 834, 850, 869, 878, 898, 914, 934, 937, 939, 952, 960, 974, 979, 991, 998, 1027, 1040, 1048, 1055, 1065, 1079, 1093, 1108, 1110, 1122, 1140, 1149, 1156, 1160, 1169, 1179, 1181, 1189, 1207, 1218, 1230, 1231, 1250, 1256, 1263, 1270, 1287, 1287, 1289, 1297, 1305, 1320, 1327, 1344, 1350, 1360, 1370, 1373, 1378, 1386, 1387, 1388, 1392, 1395, 1402, 1410, 1414, 1417, 1422, 1428, 1438, 1487, 1493, 1498, 1499, 1502, 1503, 1506, 1508, 1513, 1522, 1525, 1529, 2961, 2975, 2982, 3004, 3020, 3021, 3027, 3031, 3037, 3039, 3039, 3042, 3044, 3045, 3057, 3063, 3063, 3070, 3077, 3079, 3082, 3088, 3095, 3099, 3108, 3119, 3120, 3127, 3143
Zero-point energy: 284.2 kcal/mol
Entropy at 298.15 K (vibrations below 60 cm^-1 counted as 60): 581.8 J/(mol K)
Rotational constants (GHz): 0.472, 0.229, 0.189